**Calculated weakest bonds (gas phase, 298.15 K, ±2 kJ/mol)**

| molecule | weakest bond | bond dissociation enthalpy (kJ/mol) |
| --- | --- | --- |
| C=CCOC(=O)COO | O-O | 199 |
| COOCC=CCF | O-O | 160 |
| NCC(O)CO[N+](=O)[O-] | N-O | 166 |
| CC(=O)OOCC#N | O-O | 154 |